# Calculated geometry and vibrations (gas phase, Å, at the energy minimum)

## NC[C@]12CC[C@]1(Cl)[C@H](/C=N\O)C[C@@](N)(C(F)(F)F)N2, C10H16ClF3N4O

35
C10H16ClF3N4O
N 0.2835 -2.1136 -2.1032
C 0.7391 -1.3429 -0.9468
C 0.1500 0.0733 -1.0891
C 0.9261 0.7368 -2.2579
C 1.9352 1.2450 -1.1720
C 0.7772 1.1247 -0.1651
Cl -0.1325 2.7062 -0.3616
C 0.6433 0.7926 1.3105
C 1.5016 -0.3564 1.7582
N 2.7577 -0.2972 1.9767
O 3.2604 0.9804 1.6833
C -0.8730 0.5570 1.5525
C -1.6983 -0.1842 0.4496
N -1.6987 -1.6067 0.7583
C -3.1431 0.3459 0.5344
F -3.9637 -0.3411 -0.2631
F -3.6129 0.2249 1.7842
F -3.2463 1.6337 0.1940
N -1.2992 -0.0200 -0.9643
H 0.5888 -3.0736 -2.0196
H -0.7289 -2.1170 -2.1113
H 0.4333 -1.7874 -0.0048
H 1.8263 -1.3008 -0.9720
H 0.3952 1.5640 -2.7198
H 1.2903 0.0461 -3.0110
H 2.3560 2.2378 -1.2884
H 2.7282 0.5302 -0.9727
H 0.9475 1.6546 1.9065
H 1.0612 -1.3203 1.9764
H 4.1827 0.8976 1.9351
H -1.3210 1.5347 1.7088
H -1.0034 -0.0004 2.4804
H -2.1192 -1.7705 1.6642
H -2.2450 -2.0975 0.0614
H -1.6987 0.8441 -1.3120

Vibrational wavenumbers, cm⁻¹: 52, 74, 78, 95, 128, 137, 155, 178, 191, 215, 249, 270, 277, 288, 318, 325, 330, 356, 360, 377, 394, 411, 418, 439, 468, 498, 514, 548, 580, 586, 598, 660, 688, 700, 752, 760, 785, 832, 841, 866, 884, 884, 893, 913, 927, 937, 991, 999, 1008, 1052, 1073, 1084, 1095, 1100, 1118, 1159, 1170, 1191, 1207, 1218, 1223, 1226, 1228, 1270, 1281, 1289, 1309, 1323, 1328, 1339, 1356, 1359, 1385, 1404, 1431, 1484, 1489, 1501, 1510, 1523, 1641, 1649, 1697, 3062, 3069, 3082, 3103, 3106, 3131, 3137, 3164, 3173, 3188, 3498, 3502, 3520, 3592, 3592, 3843
Zero-point energy: 7.607 eV
Entropy at 298.15 K (vibrations below 60 cm^-1 counted as 60): 556.3 J/(mol K)
Rotational constants (GHz): 0.510, 0.278, 0.270

## O=CCOCOCc1ccc([N+](=O)[O-])cc1, C10H11NO5

27
C10H11NO5
O 0.9618 -2.0353 1.5959
C 0.2300 -2.9425 1.2956
C -1.2240 -3.0582 1.6802
O -1.7291 -1.9638 2.3936
C -2.4417 -1.0590 1.5900
O -1.6618 -0.4597 0.6053
C -0.7646 0.5182 1.1362
C 0.0878 1.0206 0.0111
C 1.4633 0.8062 0.0138
C 2.2531 1.2720 -1.0311
C 1.6373 1.9411 -2.0748
N 2.4619 2.4308 -3.1868
O 3.6665 2.2313 -3.1314
O 1.8937 3.0088 -4.1023
C 0.2678 2.1631 -2.1120
C -0.5016 1.6993 -1.0570
H 0.6019 -3.8062 0.7128
H -1.3123 -3.9504 2.3075
H -1.7958 -3.2494 0.7643
H -2.8481 -0.3216 2.2841
H -3.2425 -1.5758 1.0574
H -0.1477 0.0731 1.9148
H -1.3542 1.3361 1.5644
H 1.9154 0.2591 0.8288
H 3.3201 1.1177 -1.0498
H -0.1658 2.6888 -2.9476
H -1.5714 1.8558 -1.0631

Vibrational wavenumbers, cm⁻¹: 14, 34, 51, 58, 74, 100, 134, 159, 184, 233, 256, 274, 331, 354, 394, 418, 452, 510, 530, 594, 640, 672, 708, 738, 747, 763, 833, 852, 861, 870, 885, 973, 987, 999, 1014, 1024, 1037, 1097, 1123, 1125, 1133, 1180, 1198, 1207, 1249, 1260, 1307, 1332, 1339, 1348, 1386, 1396, 1410, 1423, 1438, 1454, 1466, 1517, 1520, 1538, 1585, 1654, 1658, 1802, 2918, 3005, 3008, 3034, 3057, 3096, 3113, 3194, 3205, 3236, 3236
Zero-point energy: 5.642 eV
Entropy at 298.15 K (vibrations below 60 cm^-1 counted as 60): 518.2 J/(mol K)
Rotational constants (GHz): 1.318, 0.230, 0.208

## CS[C@H]1C[C@](C=O)(OC(F)(F)F)CC[C@H]1/N=C\c1c[nH]cn1, C13H16F3N3O2S

38
C13H16F3N3O2S
C 1.8604 -2.8223 0.9789
S 1.7696 -1.3393 1.9959
C 0.2136 -0.6457 1.3807
C -0.1415 0.5443 2.2645
C -1.4778 1.1634 1.8543
C -1.6951 2.3700 2.7583
O -1.4010 3.4940 2.4481
O -2.4578 0.1477 2.2257
C -3.7457 0.3345 1.9188
F -4.4774 -0.4452 2.6996
F -4.0356 0.0162 0.6521
F -4.1482 1.6008 2.0956
C -1.4925 1.5196 0.3776
C -1.0840 0.3434 -0.5028
C 0.2716 -0.2381 -0.0932
N 1.2988 0.7804 -0.2534
C 2.0102 0.8324 -1.3079
C 2.0186 0.0060 -2.5178
C 2.9636 0.1268 -3.5094
N 2.6240 -0.7964 -4.4587
C 1.5013 -1.4295 -4.0223
N 1.1052 -0.9759 -2.8614
H 2.0141 -2.5804 -0.0711
H 2.7122 -3.3950 1.3380
H 0.9590 -3.4225 1.0919
H -0.5519 -1.4177 1.4908
H 0.6271 1.3106 2.1582
H -0.1926 0.2381 3.3105
H -2.0946 2.1229 3.7580
H -0.7841 2.3395 0.2631
H -2.4705 1.9036 0.0906
H -1.8305 -0.4499 -0.4457
H -1.0306 0.6594 -1.5448
H 0.4603 -1.1168 -0.7065
H 2.7573 1.6251 -1.3365
H 3.8186 0.7702 -3.6076
H 3.1079 -0.9701 -5.3204
H 1.0179 -2.2039 -4.5918

Vibrational wavenumbers, cm⁻¹: 8, 31, 37, 43, 54, 68, 81, 97, 114, 125, 155, 166, 187, 202, 220, 236, 255, 263, 299, 340, 359, 363, 389, 414, 464, 480, 512, 524, 549, 561, 609, 635, 651, 660, 688, 704, 710, 740, 762, 774, 778, 796, 848, 852, 904, 907, 924, 942, 949, 961, 974, 976, 984, 985, 1004, 1039, 1079, 1100, 1121, 1129, 1131, 1144, 1178, 1192, 1224, 1236, 1251, 1256, 1269, 1291, 1314, 1325, 1341, 1345, 1352, 1358, 1371, 1384, 1388, 1407, 1415, 1428, 1465, 1473, 1476, 1493, 1493, 1500, 1537, 1564, 1704, 1792, 2943, 3037, 3047, 3054, 3056, 3074, 3088, 3100, 3104, 3112, 3122, 3123, 3142, 3265, 3279, 3672
Zero-point energy: 7.941 eV
Entropy at 298.15 K (vibrations below 60 cm^-1 counted as 60): 635.2 J/(mol K)
Rotational constants (GHz): 0.421, 0.143, 0.134

## CS[C@H]1C[C@](C=O)(OC(F)(F)F)CC[C@@H]1/N=C\c1c[nH]cn1, C13H16F3N3O2S

38
C13H16F3N3O2S
C 3.3236 0.1986 -1.8720
S 2.0675 1.4005 -1.3925
C 1.2728 0.5433 -0.0041
C 0.7940 1.6190 0.9692
C 0.0406 1.0568 2.1661
C -0.6089 2.1515 3.0047
O -1.0858 3.1456 2.5233
O 0.8549 0.2329 3.0415
C 2.0117 0.7204 3.5121
F 3.0151 0.6188 2.6370
F 1.9288 2.0140 3.8534
F 2.3462 0.0272 4.5871
C -1.0807 0.1203 1.7182
C -0.5656 -0.9585 0.7779
C 0.1113 -0.3446 -0.4485
N 0.6086 -1.4122 -1.2929
C -0.1451 -1.9197 -2.1888
C -1.5213 -1.6135 -2.5877
C -2.5225 -0.8407 -2.0409
N -3.5930 -0.9776 -2.8819
C -3.2180 -1.8122 -3.8891
N -1.9859 -2.2184 -3.7439
H 3.8505 0.6313 -2.7195
H 2.8644 -0.7418 -2.1578
H 4.0278 0.0431 -1.0576
H 2.0305 -0.0853 0.4664
H 1.6339 2.2312 1.2924
H 0.0984 2.2945 0.4655
H -0.6717 1.9339 4.0846
H -1.5502 -0.3201 2.5992
H -1.8284 0.7401 1.2168
H -1.3886 -1.6012 0.4621
H 0.1570 -1.5935 1.2920
H -0.5973 0.2980 -0.9857
H 0.2819 -2.7181 -2.7906
H -2.5848 -0.2397 -1.1542
H -4.4892 -0.5400 -2.7718
H -3.8828 -2.0836 -4.6901

Vibrational wavenumbers, cm⁻¹: 25, 32, 48, 52, 60, 70, 82, 89, 112, 132, 150, 182, 185, 199, 207, 244, 261, 272, 297, 344, 365, 382, 390, 411, 450, 476, 489, 527, 545, 554, 579, 601, 635, 659, 697, 704, 706, 734, 760, 771, 784, 800, 847, 848, 883, 910, 933, 946, 956, 968, 983, 984, 992, 1032, 1042, 1056, 1087, 1113, 1126, 1132, 1136, 1150, 1172, 1198, 1216, 1235, 1252, 1253, 1266, 1279, 1299, 1310, 1316, 1339, 1351, 1359, 1366, 1377, 1395, 1402, 1407, 1421, 1462, 1470, 1479, 1496, 1498, 1501, 1533, 1575, 1692, 1788, 2954, 2997, 3037, 3050, 3053, 3055, 3076, 3089, 3102, 3119, 3125, 3138, 3164, 3267, 3292, 3671
Zero-point energy: 7.940 eV
Entropy at 298.15 K (vibrations below 60 cm^-1 counted as 60): 635.0 J/(mol K)
Rotational constants (GHz): 0.438, 0.147, 0.130